Bond dissociation enthalpy by substituent, calculated (gas phase, 298.15 K, ±0.5 kcal/mol)

substituent,molecule,product,bond dissociation enthalpy (kcal/mol)
methylsulfonyl,C=COC(=O)CS(C)(=O)=O,C=C[O] + CS(=O)(=O)C[C]=O,77.2
2-furyl,C=COC(=O)Cc1ccco1,C=C[O] + O=[C]Cc1ccco1,76.3
tert-butyl,C=COC(=O)CC(C)(C)C,C=C[O] + CC(C)(C)C[C]=O,75.6
4-(trifluoromethyl)phenyl,C=COC(=O)Cc1ccc(C(F)(F)F)cc1,C=C[O] + O=[C]Cc1ccc(C(F)(F)F)cc1,76.1
dihydroxyboryl,C=COC(=O)CB(O)O,C=C[O] + O=[C]CB(O)O,77.5
trifluoromethoxy,C=COC(=O)COC(F)(F)F,C=C[O] + O=[C]COC(F)(F)F,75.8
acetoxy,C=COC(=O)COC(C)=O,C=C[O] + CC(=O)OC[C]=O,76.1
propargyl,C#CCCC(=O)OC=C,C#CCC[C]=O + C=C[O],76.4
phenoxy,C=COC(=O)COc1ccccc1,C=C[O] + O=[C]COc1ccccc1,75.4
fluoromethyl,C=COC(=O)CCF,C=C[O] + O=[C]CCF,76.7
oxiranyl,C=COC(=O)CC1CO1,C=C[O] + O=[C]CC1CO1,76.5
phenyl,C=COC(=O)Cc1ccccc1,C=C[O] + O=[C]Cc1ccccc1,76.0
4-pyridyl,C=COC(=O)Cc1ccncc1,C=C[O] + O=[C]Cc1ccncc1,76.0
methoxymethyl,C=COC(=O)CCOC,C=C[O] + COCC[C]=O,76.6
benzyl,C=COC(=O)CCc1ccccc1,C=C[O] + O=[C]CCc1ccccc1,76.3
carbamoyl,C=COC(=O)CC(N)=O,C=C[O] + NC(=O)C[C]=O,77.0
2-thienyl,C=COC(=O)Cc1cccs1,C=C[O] + O=[C]Cc1cccs1,75.8
chloro,C=COC(=O)CCl,C=C[O] + O=[C]CCl,74.2
ethynyl,C#CCC(=O)OC=C,C#CC[C]=O + C=C[O],75.9
cyano,C=COC(=O)CC#N,C=C[O] + N#CC[C]=O,76.4
nitro,C=COC(=O)C[N+](=O)[O-],C=C[O] + O=[C]C[N+](=O)[O-],75.8
methylsulfinyl,C=COC(=O)CS(C)=O,C=C[O] + CS(=O)C[C]=O,75.7
hydroxymethyl,C=COC(=O)CCO,C=C[O] + O=[C]CCO,77.2
aminomethyl,C=COC(=O)CCN,C=C[O] + NCC[C]=O,76.8
bromo,C=COC(=O)CBr,C=C[O] + O=[C]CBr,73.6
silyl,C=COC(=O)C[SiH3],C=C[O] + O=[C]C[SiH3],75.8
isopropenyl,C=COC(=O)CC(=C)C,C=C[O] + C=C(C)C[C]=O,75.7
allyl,C=CCCC(=O)OC=C,C=CCC[C]=O + C=C[O],76.3
dimethylamino,C=COC(=O)CN(C)C,C=C[O] + CN(C)C[C]=O,74.0
formyl,C=COC(=O)CC=O,C=C[O] + O=[C]CC=O,76.1
trifluoromethyl,C=COC(=O)CC(F)(F)F,C=C[O] + O=[C]CC(F)(F)F,75.9
propynyl,C=COC(=O)CC#CC,C=C[O] + CC#CC[C]=O,75.8
methoxy,C=COC(=O)COC,C=C[O] + COC[C]=O,75.1
cyclopropyl,C=COC(=O)CC1CC1,C=C[O] + O=[C]CC1CC1,76.2
2-hydroxyethyl,C=COC(=O)CCCO,C=C[O] + O=[C]CCCO,76.7
H,C=COC(C)=O,C=C[O] + C[C]=O,76.2
methyl,C=COC(=O)CC,C=C[O] + CC[C]=O,76.3
acetyl,C=COC(=O)CC(C)=O,C=C[O] + CC(=O)C[C]=O,75.7
hydroxy,C=COC(=O)CO,C=C[O] + O=[C]CO,77.3
ethyl,C=COC(=O)CCC,C=C[O] + CCC[C]=O,76.3